Calculated electron affinities of radicals (isolated molecules, 298.15 K, ±0.6 kcal/mol):

radical	anion	electron affinity (kcal/mol)
[CH2]C(=O)CC(C)COC(C)=O	[CH2-]C(=O)CC(C)COC(C)=O	47.3
CC(=O)[CH]C(C)COC(C)=O	CC(=O)[CH-]C(C)COC(C)=O	45.4
[CH2]C(=O)OCC(C)CC(C)=O	[CH2-]C(=O)OCC(C)CC(C)=O	47.3
[O]C(=O)CC(=O)Nc1cccc([N+](=O)[O-])c1	O=C([O-])CC(=O)Nc1cccc([N+](=O)[O-])c1	106.9
O=C(O)[CH]C(=O)Nc1cccc([N+](=O)[O-])c1	O=C(O)[CH-]C(=O)Nc1cccc([N+](=O)[O-])c1	80.1
O=C(O)CC(=O)[N]c1cccc([N+](=O)[O-])c1	O=C(O)CC(=O)[N-]c1cccc([N+](=O)[O-])c1	94.0